**Computed acidities (isolated molecules, 298.15 K, from a machine-learned potential, ±0.5 kcal/mol)**

CC(=O)NCNC(=O)C(N)[N+](=O)[O-]

ion formed: atom; deprotonation enthalpy (kcal/mol)
- CC(=O)NCNC(=O)[C-](N)[N+](=O)[O-]: C; 327.8
- CC(=O)NC[N-]C(=O)C(N)[N+](=O)[O-]: N; 337.9
- CC(=O)[N-]CNC(=O)C(N)[N+](=O)[O-]: N; 342.7
- [CH2-]C(=O)NCNC(=O)C(N)[N+](=O)[O-]: C; 359.4

O=C(C=COC(F)(F)F)Cc1ccncc1

- O=C(C=COC(F)(F)F)[CH-]c1ccncc1: C; 331.8

C[Si](C)(C)c1cnc[nH]1

- C[Si](C)(C)c1cnc[n-]1: N; 346.0

CC(=O)NC1CCC([N+](=O)[O-])C1

- CC(=O)NC1CC[C-]([N+](=O)[O-])C1: C; 349.9
- CC(=O)[N-]C1CCC([N+](=O)[O-])C1: N; 350.0
- [CH2-]C(=O)NC1CCC([N+](=O)[O-])C1: C; 368.8

CC(=O)CC(=O)CN(C)C

- CC(=O)[CH-]C(=O)CN(C)C: C; 341.3
- CC(=O)CC(=O)[CH-]N(C)C: C; 356.3
- [CH2-]C(=O)CC(=O)CN(C)C: C; 359.8